Distorted molecules: calculated positions (Å), displacements from the relaxed shape (Å), forces (kcal/mol/Å, ±0.2) and work on the way back, half of force times distance (kcal/mol); atoms in the order of the SMILES, hydrogens last

CC#CC(=O)/C=C\[C@H](O)[N+](=O)[O-]

{"atoms": ["C", "C", "C", "C", "O", "C", "C", "C", "O", "N", "O", "O", "H", "H", "H", "H", "H", "H", "H"],
 "positions": [[3.257, 1.777, -2.537], [2.413, 1.018, -1.647], [1.462, 0.453, -0.995], [0.737, -0.207, -0.112], [0.892, -1.357, 0.243], [-0.493, 0.629, 0.299], [-1.512, 0.243, 1.181], [-1.767, -1.028, 1.901], [-0.804, -1.714, 2.288], [-2.847, -1.735, 1.046], [-2.455, -2.767, 0.33], [-3.904, -1.326, 1.008], [2.719, 2.363, -3.327], [3.952, 1.098, -2.989], [3.834, 2.53, -1.955], [-0.51, 1.636, -0.12], [-2.267, 0.999, 1.337], [-2.405, -0.773, 2.757], [-0.19, -1.791, 1.493]],
 "displacements": [[-0.023, -0.024, -0.001], [0.072, -0.081, 0.027], [-0.112, -0.045, -0.036], [0.096, -0.004, -0.005], [0.064, 0.017, 0.057], [0.028, 0.021, -0.028], [0.022, -0.025, 0.043], [0.037, -0.017, 0.011], [-0.038, 0.091, 0.052], [-0.022, 0.033, 0.051], [-0.028, -0.038, -0.046], [0.049, -0.029, 0.04], [-0.03, 0.039, 0.002], [-0.032, -0.007, -0.004], [-0.005, -0.005, 0.003], [0.035, 0.034, -0.02], [0.045, -0.01, 0.063], [-0.015, 0.012, -0.021], [-0.033, 0.088, 0.016]],
 "forces": [[7.4, 31.3, -1.5], [-112.7, -48.6, 57.3], [186.7, 106.3, -139.6], [-121.8, -18.3, 69.7], [9.7, -23.1, 11.3], [-20.0, -32.6, 43.4], [43.6, 41.5, -57.8], [-111.0, 79.9, 4.4], [117.5, -83.3, -4.6], [149.9, -138.3, -68.4], [-10.0, 63.4, 50.3], [-140.5, 65.3, 6.4], [4.0, -18.0, 17.9], [10.5, -3.5, -9.8], [-6.9, -12.4, -6.8], [-3.0, -6.4, 4.5], [-3.8, 1.1, -0.9], [0.3, 2.4, 0.3], [-0.1, -6.6, 24.0]],
 "work": [[0.5], [1.3], [10.3], [6.0], [-0.4], [1.2], [1.3], [2.7], [6.1], [5.7], [2.2], [4.3], [0.4], [0.1], [0.0], [0.2], [0.1], [0.0], [0.1]]}

Sum of the work: 42.1 kcal/mol. Energy above the relaxed shape: 40.9 kcal/mol

OB(O)[C@H](O)/C=C/CCl

{"atoms": ["O", "B", "O", "C", "O", "C", "C", "C", "Cl", "H", "H", "H", "H", "H", "H", "H", "H"],
 "positions": [[-1.997, 1.088, -1.665], [-1.936, 0.799, -0.368], [-2.597, 1.543, 0.58], [-1.117, -0.572, 0.041], [-1.261, -0.749, 1.409], [0.309, -0.275, -0.448], [1.395, -0.221, 0.312], [2.781, -0.113, -0.118], [3.73, -1.493, 0.499], [-2.468, 1.938, -1.826], [-2.41, 0.946, 1.459], [-1.543, -1.418, -0.528], [-0.75, -1.464, 1.625], [0.413, -0.374, -1.531], [1.237, -0.243, 1.455], [3.165, 0.883, 0.231], [2.816, -0.099, -1.185]],
 "displacements": [[-0.001, -0.033, 0.038], [-0.009, 0.039, 0.028], [-0.059, 0.051, 0.015], [-0.018, -0.029, 0.053], [-0.008, -0.031, 0.014], [-0.021, 0.132, -0.01], [0.032, 0.035, -0.08], [0.02, -0.002, -0.031], [-0.044, -0.008, 0.016], [0.044, 0.018, 0.004], [-0.017, -0.141, 0.032], [-0.013, -0.02, 0.021], [-0.005, 0.022, -0.043], [-0.085, 0.048, -0.021], [0.03, -0.017, -0.008], [-0.074, 0.101, -0.073], [-0.003, 0.011, -0.013]],
 "forces": [[-10.9, 36.1, -29.7], [-9.6, -26.6, 29.9], [31.3, -64.8, 64.5], [-2.6, 52.6, -40.6], [-38.1, 53.5, -2.4], [-12.0, -39.5, -9.7], [-32.2, -2.7, 70.6], [6.9, 34.6, 2.7], [2.5, 7.7, -0.9], [11.6, -23.7, 2.8], [-18.1, 54.1, -64.1], [7.8, 5.3, 2.3], [43.4, -63.1, 29.8], [-0.6, 8.6, 4.2], [6.9, 1.2, -41.9], [6.1, -28.3, -1.2], [7.6, -5.2, -16.3]],
 "work": [[1.2], [0.1], [2.1], [1.8], [0.7], [2.4], [3.4], [0.0], [0.1], [0.0], [4.7], [0.1], [1.4], [-0.2], [-0.3], [1.6], [-0.1]]}

Sum of the work: 19.0 kcal/mol. Energy above the relaxed shape: 19.3 kcal/mol

C[C@H]1O[C@H]1C(F)F

{"atoms": ["C", "C", "O", "C", "C", "F", "F", "H", "H", "H", "H", "H", "H"],
 "positions": [[0.998, 0.65, -1.163], [0.381, -0.716, -0.723], [0.846, -1.24, 0.467], [-0.455, -0.828, 0.365], [-0.855, 0.287, 1.276], [-1.165, -0.19, 2.556], [-1.967, 0.94, 0.862], [0.342, 1.107, -1.934], [1.089, 1.334, -0.427], [1.901, 0.411, -1.669], [0.173, -1.417, -1.486], [-1.272, -1.628, 0.422], [-0.063, 1.043, 1.367]],
 "displacements": [[0.038, 0.005, 0.026], [0.012, -0.057, 0.024], [-0.02, -0.005, -0.001], [0.042, -0.003, -0.055], [-0.002, -0.035, -0.033], [0.048, -0.043, 0.026], [-0.033, -0.029, 0.065], [0.031, -0.005, -0.003], [-0.006, 0.001, -0.066], [-0.031, -0.06, -0.023], [-0.063, -0.023, 0.048], [-0.045, -0.001, -0.012], [-0.019, 0.008, -0.08]],
 "forces": [[-50.6, -72.2, -67.1], [37.4, 75.5, -68.6], [43.2, -29.5, 27.3], [-122.1, -25.8, 78.9], [6.3, 20.7, 28.4], [12.5, 5.0, -33.1], [-1.1, -8.4, -7.7], [5.0, -8.1, 8.9], [14.0, 42.3, 58.1], [23.6, 3.3, -3.0], [6.5, -14.2, -21.7], [29.2, 19.7, -7.0], [-3.9, -8.2, 6.5]],
 "work": [[2.0], [2.8], [0.4], [4.7], [0.8], [0.2], [0.1], [-0.1], [1.9], [0.4], [0.6], [0.6], [0.3]]}

Sum of the work: 14.7 kcal/mol. Energy above the relaxed shape: 14.5 kcal/mol

N#Cc1ccc(C[C@H](N)N=O)cc1

{"atoms": ["N", "C", "C", "C", "C", "C", "C", "C", "N", "N", "O", "C", "C", "H", "H", "H", "H", "H", "H", "H", "H", "H"],
 "positions": [[1.34, -3.632, 3.387], [1.221, -2.968, 2.673], [0.962, -1.709, 1.708], [1.025, -0.474, 2.043], [0.831, 0.452, 1.112], [0.677, 0.117, -0.296], [0.347, 1.337, -1.386], [-1.131, 1.743, -1.492], [-1.688, 2.076, -0.277], [-1.741, 0.481, -2.236], [-2.769, 0.069, -1.65], [0.605, -1.228, -0.633], [0.732, -2.175, 0.251], [1.098, -0.319, 3.036], [0.843, 1.449, 1.446], [0.931, 1.032, -2.395], [0.946, 2.295, -1.042], [-1.072, 2.556, -2.219], [-2.548, 2.207, -0.488], [-1.706, 1.191, 0.467], [0.483, -1.382, -1.807], [0.797, -3.236, -0.081]],
 "displacements": [[0.065, 0.104, 0.07], [0.086, -0.083, 0.13], [0.001, 0.123, 0.122], [0.041, 0.026, 0.039], [0.012, -0.062, 0.041], [0.046, -0.104, -0.015], [-0.072, 0.011, -0.108], [-0.069, 0.082, -0.016], [0.025, 0.07, -0.019], [-0.092, -0.018, 0.024], [-0.164, 0.075, 0.08], [-0.007, -0.112, 0.051], [-0.044, -0.036, 0.014], [-0.033, -0.05, -0.013], [0.007, -0.097, 0.054], [0.093, -0.012, -0.151], [0.029, 0.061, -0.1], [0.065, 0.069, -0.03], [0.131, -0.049, -0.064], [0.014, -0.026, 0.09], [0.016, -0.027, -0.078], [0.033, -0.064, -0.001]],
 "forces": [[103.7, -573.4, 599.5], [-120.6, 653.0, -635.3], [2.6, -252.2, -85.3], [-3.0, 14.8, 25.0], [-9.3, 43.8, -112.1], [-24.6, 84.7, 35.2], [90.9, -17.6, 18.9], [60.6, -56.0, -38.7], [132.6, -78.9, 103.5], [-60.5, 2.5, 40.9], [61.1, 22.5, -33.7], [-11.6, 62.7, -138.5], [30.5, -52.1, 118.0], [12.1, 30.1, 70.3], [-1.8, 29.6, -3.3], [-44.9, 13.8, 46.8], [-27.9, -44.0, -9.1], [-19.1, 0.3, 0.0], [-176.7, 34.9, -20.1], [7.1, 66.2, -63.6], [4.0, -5.5, 61.7], [-5.1, 20.7, 20.0]],
 "work": [[5.5], [73.6], [20.7], [-0.6], [3.7], [5.2], [4.4], [4.1], [2.1], [-3.3], [5.5], [7.0], [-1.1], [1.4], [1.5], [5.7], [1.3], [0.6], [11.8], [3.7], [2.3], [0.8]]}

Sum of the work: 155.9 kcal/mol. Energy above the relaxed shape: 146.7 kcal/mol